Calculated tautomeric equilibria (isolated molecules, 298.15 K, ±0.5 kcal/mol)

tautomer A	tautomer B	ΔH (A to B) (kcal/mol)	ΔG (A to B) (kcal/mol)
NC(C(=O)NCC=O)[N+](=O)[O-]	NC(C(O)=NC=CO)=[N+]([O-])O	15.8	16.7
NC(C(=O)NCC=O)[N+](=O)[O-]	NC(C(=O)NCC=O)=[N+]([O-])O	3.9	4.1
NC(C(=O)NCC=O)[N+](=O)[O-]	NC(C(=O)NC=CO)[N+](=O)[O-]	4.2	5.2
NC(C(=O)NCC=O)[N+](=O)[O-]	N=C(C(O)NCC=O)[N+](=O)[O-]	26.2	26.8
NC(C(=O)NCCCO)c1ccc(Cl)cc1	NC(=C(O)NCCCO)c1ccc(Cl)cc1	24.5	24.7
NC(C(=O)NCCCO)c1ccc(Cl)cc1	N=C(c1ccc(Cl)cc1)C(O)NCCCO	25.2	24.5
NC(C(=O)NCCCO)c1ccc(Cl)cc1	NC(C(O)=NCCCO)c1ccc(Cl)cc1	15.6	14.9